## Electron affinities of radicals (calculated, isolated molecules, 298.15 K, from a machine-learned potential, ±0.03 eV)

| radical | anion | electron affinity (eV) |
| --- | --- | --- |
| C=C[CH]C(=O)Nc1cccc(-c2ccccc2)c1 | C=C[CH-]C(=O)Nc1cccc(-c2ccccc2)c1 | 1.953 |
| C=C[CH]C(=O)Nc1cccc(C(C)(C)C)c1 | C=C[CH-]C(=O)Nc1cccc(C(C)(C)C)c1 | 1.971 |
| C#Cc1cccc(NC(=O)[CH]c2ccccc2)c1 | C#Cc1cccc(NC(=O)[CH-]c2ccccc2)c1 | 2.106 |
| C=C[CH]C(=O)Nc1cccc(C(C)=O)c1 | C=C[CH-]C(=O)Nc1cccc(C(C)=O)c1 | 2.118 |
| C#Cc1cccc(NC(=O)[CH]S)c1 | C#Cc1cccc(NC(=O)[CH-]S)c1 | 2.178 |
| [CH2]C(=O)c1cccc(NC(=O)CC=C)c1 | C=CCC(=O)Nc1cccc(C([CH2-])=O)c1 | 2.208 |
| C#Cc1cccc(NC(=O)[CH]SC)c1 | C#Cc1cccc(NC(=O)[CH-]SC)c1 | 2.214 |
| C=CCC(=O)[N]c1cccc(C(C)(C)C)c1 | C=CCC(=O)[N-]c1cccc(C(C)(C)C)c1 | 2.821 |
| C=CCC(=O)[N]c1cccc(-c2ccccc2)c1 | C=CCC(=O)[N-]c1cccc(-c2ccccc2)c1 | 2.894 |
| C#Cc1cccc(NC(=O)C[S])c1 | C#Cc1cccc(NC(=O)C[S-])c1 | 2.948 |
| C#Cc1cccc([N]C(=O)Cc2ccccc2)c1 | C#Cc1cccc([N-]C(=O)Cc2ccccc2)c1 | 3.041 |
| C#Cc1cccc([N]C(=O)CSC)c1 | C#Cc1cccc([N-]C(=O)CSC)c1 | 3.079 |
| C=CCC(=O)[N]c1cccc(C(C)=O)c1 | C=CCC(=O)[N-]c1cccc(C(C)=O)c1 | 3.120 |
| C#Cc1cccc([N]C(=O)CS)c1 | C#Cc1cccc([N-]C(=O)CS)c1 | 3.184 |
| [C]#Cc1cccc(NC(=O)CSC)c1 | [C-]#Cc1cccc(NC(=O)CSC)c1 | 3.324 |
| [C]#Cc1cccc(NC(=O)CS)c1 | [C-]#Cc1cccc(NC(=O)CS)c1 | 3.336 |
| [C]#Cc1cccc(NC(=O)Cc2ccccc2)c1 | [C-]#Cc1cccc(NC(=O)Cc2ccccc2)c1 | 3.385 |